# Tautomers, computed (isolated molecules, 298.15 K, ±0.5 kcal/mol)

tautomer A	tautomer B	ΔH (A to B) (kcal/mol)	ΔG (A to B) (kcal/mol)	B at equilibrium (%)
CS(=O)(=O)NCC=O	CS(=O)(=O)NC=CO	6.2	5.8	<1
CSCNS(=O)(=O)CC(=O)O	CSCNS(=O)(=O)C=C(O)O	16.5	16.2	<1
CSCNS(=O)(=O)CC(C)=O	C=C(O)CS(=O)(=O)NCSC	9.5	10.1	<1
CSCNS(=O)(=O)CC(C)=O	CSCNS(=O)(=O)C=C(C)O	4.5	5.0	<1
CSCNS(=O)(=O)CNC(C)=O	CSCNS(=O)(=O)CN=C(C)O	12.3	13.6	<1
CSCNS(=O)(=O)CNC(C)=O	C=C(O)NCS(=O)(=O)NCSC	26.5	26.9	<1
CSCS(=O)(=O)NCC(C)=O	CSCS(=O)(=O)NC=C(C)O	9.3	9.6	<1
CSCS(=O)(=O)NCC(C)=O	C=C(O)CNS(=O)(=O)CSC	12.2	12.7	<1
CSCS(=O)(=O)NCC=O	CSCS(=O)(=O)NC=CO	4.6	4.1	<1
CSCS(=O)(=O)NCOC(C)=O	C=C(O)OCNS(=O)(=O)CSC	28.4	28.5	<1
N#CCS(=O)(=O)NCC(=O)O	N#CCS(=O)(=O)NC=C(O)O	19.5	20.1	<1
N#CCS(=O)(=O)NCC(N)=O	N#CCS(=O)(=O)NC=C(N)O	21.8	21.3	<1
N#CCS(=O)(=O)NCC(N)=O	N#CCS(=O)(=O)NCC(=N)O	16.0	15.7	<1
N#CCS(=O)(=O)NCC=O	N#CCS(=O)(=O)NC=CO	6.9	6.2	<1
NC(=O)CNS(=O)(=O)CBr	N=C(O)CNS(=O)(=O)CBr	12.8	13.0	<1
NC(=O)CNS(=O)(=O)CBr	NC(O)=CNS(=O)(=O)CBr	17.9	18.4	<1
NC(=O)CNS(=O)(=O)CC(F)(F)F	N=C(O)CNS(=O)(=O)CC(F)(F)F	14.1	14.1	<1
NC(=O)CNS(=O)(=O)CC(F)(F)F	NC(O)=CNS(=O)(=O)CC(F)(F)F	24.7	24.3	<1